Bond lengths and angles of N#C[C@@H]1SCS[C@H]2[C@@H]1CCC[C@@H]2NC(=O)c1ccncc1 (calculated, gas phase, atoms numbered as in the SMILES, hydrogens last)

bond	length (Å)
N1#C2	1.157
C2-C3	1.462
C3-S4	1.821
S4-C5	1.802
C5-S6	1.797
S6-C7	1.817
C7-C8	1.531
C8-C9	1.524
C9-C10	1.526
C10-C11	1.528
C11-C12	1.526
C12-N13	1.456
N13-C14	1.358
C14=O15	1.220
C14-C16	1.499
C16:C17	1.392
C17:C18	1.391
C18:N19	1.334
N19:C20	1.337
C20:C21	1.388
C8-C3	1.539
C21:C16	1.390
C12-C7	1.537

angle	value (degrees)
N1-C2-C3	178.1
C2-C3-S4	107.3
C2-C3-C8	110.4
S4-C3-C8	115.3
C3-S4-C5	96.2
S4-C5-S6	114.4
C5-S6-C7	98.0
S6-C7-C8	114.3
S6-C7-C12	107.0
C8-C7-C12	110.6
C7-C8-C9	112.2
C7-C8-C3	111.4
C9-C8-C3	114.2
C8-C9-C10	110.1